**Conformers (computed, gas phase, atoms numbered as in the SMILES, hydrogens last, machine-learned potential, ±0.4 kJ/mol)**

**NNC(F)(F)N(C[C@](Cl)(Br)/C=N/O)c1nnon1**

{"conformer": "1", "shape": "H19-N1-N2-C3 -86°; N1-N2-C3-F4 -52°; N2-C3-N6-C7 -175°; C3-N6-C7-C8 129°; N6-C7-C8-Cl9 60°", "delta_e_kj_per_mol": 0.00}
{"conformer": "2", "shape": "H19-N1-N2-C3 -79°; N1-N2-C3-F4 -175°; N2-C3-N6-C7 145°; C3-N6-C7-C8 -101°; N6-C7-C8-Cl9 -60°; hydrogen bond N2-H···N18 2.29 Å", "delta_e_kj_per_mol": 4.57}
{"conformer": "3", "shape": "H19-N1-N2-C3 -37°; N1-N2-C3-F4 174°; N2-C3-N6-C7 -150°; C3-N6-C7-C8 114°; N6-C7-C8-Cl9 54°; hydrogen bond N2-H···N18 2.28 Å", "delta_e_kj_per_mol": 7.34}
{"conformer": "4", "shape": "H19-N1-N2-C3 -38°; N1-N2-C3-F4 -69°; N2-C3-N6-C7 123°; C3-N6-C7-C8 -98°; N6-C7-C8-Cl9 63°; hydrogen bond N2-H···N18 2.26 Å", "delta_e_kj_per_mol": 8.90}
{"conformer": "5", "shape": "H19-N1-N2-C3 -36°; N1-N2-C3-F4 175°; N2-C3-N6-C7 -143°; C3-N6-C7-C8 -77°; N6-C7-C8-Cl9 -57°", "delta_e_kj_per_mol": 12.03}

**NNC(F)(F)N(C[C@](Cl)(Br)/C=N\O)c1nnon1**

{"conformer": "1", "shape": "H19-N1-N2-C3 87°; N1-N2-C3-F4 169°; N2-C3-N6-C7 172°; C3-N6-C7-C8 -123°; N6-C7-C8-Cl9 57°", "delta_e_kj_per_mol": 0.00}
{"conformer": "2", "shape": "H19-N1-N2-C3 -84°; N1-N2-C3-F4 170°; N2-C3-N6-C7 -26°; C3-N6-C7-C8 -77°; N6-C7-C8-Cl9 -50°", "delta_e_kj_per_mol": 2.00}
{"conformer": "3", "shape": "H19-N1-N2-C3 -83°; N1-N2-C3-F4 -55°; N2-C3-N6-C7 120°; C3-N6-C7-C8 -97°; N6-C7-C8-Cl9 62°", "delta_e_kj_per_mol": 3.90}
{"conformer": "4", "shape": "H19-N1-N2-C3 -105°; N1-N2-C3-F4 170°; N2-C3-N6-C7 -128°; C3-N6-C7-C8 -94°; N6-C7-C8-Cl9 63°", "delta_e_kj_per_mol": 8.62}
{"conformer": "5", "shape": "H19-N1-N2-C3 -82°; N1-N2-C3-F4 -56°; N2-C3-N6-C7 132°; C3-N6-C7-C8 -96°; N6-C7-C8-Cl9 -62°; hydrogen bond N2-H···O13 2.09 Å", "delta_e_kj_per_mol": 11.32}

**NNC(F)(F)c1nn[nH]n1**

{"conformer": "1", "shape": "H11-N1-N2-C3 -82°; N1-N2-C3-F4 68°; N2-C3-C6-N7 37°", "delta_e_kj_per_mol": 0.00}
{"conformer": "2", "shape": "H11-N1-N2-C3 -85°; N1-N2-C3-F4 -170°; N2-C3-C6-N7 -73°", "delta_e_kj_per_mol": 8.44}
{"conformer": "3", "shape": "H11-N1-N2-C3 92°; N1-N2-C3-F4 67°; N2-C3-C6-N7 38°", "delta_e_kj_per_mol": 8.82}
{"conformer": "4", "shape": "H11-N1-N2-C3 97°; N1-N2-C3-F4 -171°; N2-C3-C6-N7 -30°", "delta_e_kj_per_mol": 8.84}
{"conformer": "5", "shape": "H11-N1-N2-C3 89°; N1-N2-C3-F4 -63°; N2-C3-C6-N7 52°", "delta_e_kj_per_mol": 10.12}

**NNC(F)(F)n1cnnc1**

{"conformer": "1", "shape": "H11-N1-N2-C3 -35°; N1-N2-C3-F4 168°; N2-C3-N6-C7 145°", "delta_e_kj_per_mol": 0.00}
{"conformer": "2", "shape": "H11-N1-N2-C3 -82°; N1-N2-C3-F4 59°; N2-C3-N6-C7 -46°", "delta_e_kj_per_mol": 0.97}
{"conformer": "3", "shape": "H11-N1-N2-C3 90°; N1-N2-C3-F4 -56°; N2-C3-N6-C7 -140°", "delta_e_kj_per_mol": 2.94}
{"conformer": "4", "shape": "H11-N1-N2-C3 -146°; N1-N2-C3-F4 60°; N2-C3-N6-C7 -50°", "delta_e_kj_per_mol": 8.28}
{"conformer": "5", "shape": "H11-N1-N2-C3 -142°; N1-N2-C3-F4 -171°; N2-C3-N6-C7 84°", "delta_e_kj_per_mol": 12.96}

**NN[C@](F)(S)C(=O)Oc1cncnn1**

{"conformer": "1", "shape": "H15-N1-N2-C3 89°; N1-N2-C3-F4 -67°; N2-C3-S5-H18 -54°; N2-C3-C6-O7 -130°; C3-C6-O8-C9 178°", "delta_e_kj_per_mol": 0.00}
{"conformer": "2", "shape": "H15-N1-N2-C3 -33°; N1-N2-C3-F4 49°; N2-C3-S5-H18 173°; N2-C3-C6-O7 0°; C3-C6-O8-C9 -179°", "delta_e_kj_per_mol": 2.70}
{"conformer": "3", "shape": "H15-N1-N2-C3 -81°; N1-N2-C3-F4 70°; N2-C3-S5-H18 -62°; N2-C3-C6-O7 45°; C3-C6-O8-C9 -176°", "delta_e_kj_per_mol": 5.67}
{"conformer": "4", "shape": "H15-N1-N2-C3 -80°; N1-N2-C3-F4 66°; N2-C3-S5-H18 -66°; N2-C3-C6-O7 -128°; C3-C6-O8-C9 176°", "delta_e_kj_per_mol": 5.95}
{"conformer": "5", "shape": "H15-N1-N2-C3 -81°; N1-N2-C3-F4 64°; N2-C3-S5-H18 164°; N2-C3-C6-O7 -142°; C3-C6-O8-C9 177°", "delta_e_kj_per_mol": 9.38}

**NN[C@H](N)c1ccc(F)cc1**

{"conformer": "1", "shape": "H12-N1-N2-C3 -150°; N1-N2-C3-N4 -55°; N2-C3-N4-H16 -174°; N2-C3-C5-C6 89°", "delta_e_kj_per_mol": 0.00}
{"conformer": "2", "shape": "H12-N1-N2-C3 -84°; N1-N2-C3-N4 -168°; N2-C3-N4-H16 -68°; N2-C3-C5-C6 -140°", "delta_e_kj_per_mol": 0.40}
{"conformer": "3", "shape": "H12-N1-N2-C3 32°; N1-N2-C3-N4 -167°; N2-C3-N4-H16 59°; N2-C3-C5-C6 33°", "delta_e_kj_per_mol": 2.51}
{"conformer": "4", "shape": "H12-N1-N2-C3 36°; N1-N2-C3-N4 -54°; N2-C3-N4-H16 67°; N2-C3-C5-C6 -32°", "delta_e_kj_per_mol": 3.97}
{"conformer": "5", "shape": "H12-N1-N2-C3 27°; N1-N2-C3-N4 -48°; N2-C3-N4-H16 -79°; N2-C3-C5-C6 -107°; hydrogen bond N1-H···N4 2.26 Å", "delta_e_kj_per_mol": 4.20}